Isomers, computed (isolated molecules, 298.15 K, machine-learned potential, ±1 kJ/mol)

**C10H11N**

isomer,relative enthalpy (kJ/mol)
C=CC[C@H]1C=C[C@H](C#N)C=C1,0
C=CC[C@H]1C=C[C@@H](C#N)C=C1,0

**C13H13NO4**

isomer,relative enthalpy (kJ/mol)
O=C(O)[C@@H]1CCC=C[C@@H]1c1ccc([N+](=O)[O-])cc1,6
O=C(O)[C@@H]1CCC=C[C@H]1c1ccc([N+](=O)[O-])cc1,0